## Geometry (computed, gas phase, Å, at the energy minimum)

37
C11H18N6O2
H 1.83 1.58 2.42
C -1.17 0.05 1.70
H -0.69 0.94 -3.43
H -0.27 -1.26 -1.74
H -0.48 1.10 -1.69
H -3.73 1.93 0.94
N -1.17 -2.28 2.35
C 1.51 -1.41 0.34
N 2.16 -1.55 -0.87
N -3.18 -1.25 1.88
H 1.27 0.57 -0.05
C -0.02 0.74 -2.60
H 0.23 -1.26 -3.42
H 3.16 0.81 -1.95
H 0.67 -0.52 2.59
N 1.00 -0.18 0.58
C 0.34 -0.74 -2.47
C 1.34 1.41 -2.78
C 1.84 -0.77 -2.05
O 1.42 -2.35 1.13
C -3.83 -0.14 1.52
H 1.34 2.46 -2.49
H -0.21 -2.40 2.04
C -3.19 1.04 1.23
H -0.39 2.48 0.99
H 2.43 -1.23 -2.85
C 0.33 0.17 1.82
H -4.91 -0.22 1.46
H 2.40 -2.51 -1.03
O 0.56 2.50 1.15
C -1.85 -1.17 1.96
H 1.67 1.33 -3.82
H -1.74 -3.11 2.37
N -1.85 1.13 1.33
C 0.76 1.58 2.20
N 2.17 0.64 -1.86
H 0.23 1.89 3.11
SMILES: Nc1nccnc1[C@H](CO)NC(=O)N[C@H]1CCCN1